Computed conformers of C/N=C(\[SiH3])C[C@@H]1CO1 (gas phase, atoms numbered as in the SMILES, hydrogens last, from a machine-learned potential, ±0.4 kJ/mol):

conformer: shape, energy above the lowest (kJ/mol)
- 1: N2-C3-C5-C6 -109°; C3-C5-C6-C7 38°, 0.00
- 2: N2-C3-C5-C6 102°; C3-C5-C6-C7 135°, 4.64
- 3: N2-C3-C5-C6 -95°; C3-C5-C6-C7 -92°, 7.88
- 4: N2-C3-C5-C6 105°; C3-C5-C6-C7 -93°, 9.40